## Computed conformers (gas phase, atoms numbered as in the SMILES, hydrogens last, from a machine-learned potential, ±0.1 kcal/mol)

### CC(=O)N[C@@H]1CCC[C@H](C)O1

conformer: shape | ΔE (kcal/mol)
1: C1-C2-N4-C5 -176°; C2-N4-C5-C6 -82°; N4 on C5 equatorial; C10 on C9 equatorial | 0.00
2: C1-C2-N4-C5 18°; C2-N4-C5-C6 -169°; N4 on C5 equatorial; C10 on C9 equatorial | 0.21
3: C1-C2-N4-C5 166°; C2-N4-C5-C6 55°; N4 on C5 equatorial; C10 on C9 equatorial | 2.72
4: C1-C2-N4-C5 -14°; C2-N4-C5-C6 70°; N4 on C5 equatorial; C10 on C9 equatorial | 3.82

### CC(=O)N[C@@H]1CCC[C@@H](C=O)O1

1: C1-C2-N4-C5 9°; C2-N4-C5-C6 -167°; C8-C9-C10-O11 -38°; N4 on C5 axial; C10 on C9 equatorial | 0.00
2: C1-C2-N4-C5 -179°; C2-N4-C5-C6 -83°; C8-C9-C10-O11 -31°; N4 on C5 equatorial; C10 on C9 axial | 0.17
3: C1-C2-N4-C5 18°; C2-N4-C5-C6 -165°; C8-C9-C10-O11 124°; N4 on C5 equatorial; C10 on C9 axial | 0.17
4: C1-C2-N4-C5 -172°; C2-N4-C5-C6 -160°; C8-C9-C10-O11 -37° | 3.10
5: C1-C2-N4-C5 -166°; C2-N4-C5-C6 -72°; C8-C9-C10-O11 122°; N4 on C5 axial; C10 on C9 equatorial | 3.13

### CC(=O)N[C@@H]1CCC[C@@H](Cc2ccccc2)O1

1: C1-C2-N4-C5 10°; C2-N4-C5-C6 -179°; C8-C9-C10-C11 -179°; C9-C10-C11-C12 74°; N4 on C5 axial; C10 on C9 equatorial | 0.00
2: C1-C2-N4-C5 12°; C2-N4-C5-C6 -170°; C8-C9-C10-C11 -66°; C9-C10-C11-C12 -73°; N4 on C5 axial; C10 on C9 equatorial | 0.83
3: C1-C2-N4-C5 -170°; C2-N4-C5-C6 -162°; C8-C9-C10-C11 -162°; C9-C10-C11-C12 113°; N4 on C5 axial; C10 on C9 equatorial | 1.29
4: C1-C2-N4-C5 -176°; C2-N4-C5-C6 -151°; C8-C9-C10-C11 -67°; C9-C10-C11-C12 100°; N4 on C5 axial; C10 on C9 equatorial | 1.47
5: C1-C2-N4-C5 -176°; C2-N4-C5-C6 -84°; C8-C9-C10-C11 -68°; C9-C10-C11-C12 -74°; N4 on C5 equatorial; C10 on C9 axial | 2.33

### CC(=O)N[C@@H]1CCC[C@H](Cc2ccccc2)O1

1: C1-C2-N4-C5 19°; C2-N4-C5-C6 -173°; C8-C9-C10-C11 178°; C9-C10-C11-C12 -85°; N4 on C5 equatorial; C10 on C9 equatorial | 0.00
2: C1-C2-N4-C5 -167°; C2-N4-C5-C6 -152°; C8-C9-C10-C11 174°; C9-C10-C11-C12 84°; N4 on C5 equatorial; C10 on C9 equatorial | 1.03
3: C1-C2-N4-C5 180°; C2-N4-C5-C6 -84°; C8-C9-C10-C11 -58°; C9-C10-C11-C12 -82°; N4 on C5 equatorial; C10 on C9 equatorial | 1.42
4: C1-C2-N4-C5 -177°; C2-N4-C5-C6 -90°; C8-C9-C10-C11 -56°; C9-C10-C11-C12 98°; N4 on C5 equatorial; C10 on C9 equatorial | 1.42
5: C1-C2-N4-C5 -170°; C2-N4-C5-C6 -78°; C8-C9-C10-C11 -58°; C9-C10-C11-C12 98° | 5.11

### CC(=O)N[C@@H]1CCC[C@H](N(C)C)O1

1: C1-C2-N4-C5 -166°; C2-N4-C5-C6 -153°; C8-C9-N10-C11 171°; N4 on C5 equatorial; N10 on C9 equatorial | 0.00
2: C1-C2-N4-C5 17°; C2-N4-C5-C6 -169°; C8-C9-N10-C11 171°; N4 on C5 equatorial; N10 on C9 equatorial | 0.55
3: C1-C2-N4-C5 -177°; C2-N4-C5-C6 -83°; C8-C9-N10-C11 -63°; N4 on C5 equatorial; N10 on C9 equatorial | 0.62
4: C1-C2-N4-C5 -178°; C2-N4-C5-C6 -86°; C8-C9-N10-C11 54°; N4 on C5 equatorial; N10 on C9 equatorial | 2.92
5: C1-C2-N4-C5 167°; C2-N4-C5-C6 57°; C8-C9-N10-C11 170°; N4 on C5 equatorial; N10 on C9 equatorial | 3.13

### CC(=O)N[C@@H]1CCC[C@@H](O)O1

1: C1-C2-N4-C5 -172°; C2-N4-C5-C6 -155°; C8-C9-O10-H24 174°; N4 on C5 equatorial; O10 on C9 axial | 0.00
2: C1-C2-N4-C5 17°; C2-N4-C5-C6 -163°; C8-C9-O10-H24 -174°; N4 on C5 equatorial; O10 on C9 axial | 1.13